Bonds broken and formed (calculated, gas phase, 298.15 K, bond dissociation enthalpies in kcal/mol, ±0.5 kcal/mol)

CS(=O)(=O)c1cc(F)no1 + ClCl -> O=S(=O)(CCl)c1cc(F)no1 + Cl; broken C-H in CS(=O)(=O)c1cc(F)no1 104.8, Cl-Cl in ClCl 57.8; formed C-Cl in O=S(=O)(CCl)c1cc(F)no1 81.6, H-Cl in Cl 103.0; ΔH 162.6 - 184.6 = -22.0 kcal/mol